# Effects of one substituent (computed, gas phase, 298.15 K, machine-learned potential, ±2 kJ/mol)

## Bond dissociation enthalpy

| substituent | molecule | product | bond dissociation enthalpy (kJ/mol) |
| --- | --- | --- | --- |
| 4-aminophenyl | CN(C)C(c1ccccc1)c1ccc(N)cc1 | CN(C)C(c1c[c]ccc1)c1ccc(N)cc1 + [H] | 470 |
| methyl | CC(c1ccccc1)N(C)C | CC(c1c[c]ccc1)N(C)C + [H] | 470 |
| H | CN(C)Cc1ccccc1 | CN(C)Cc1c[c]ccc1 + [H] | 470 |
| methoxy | COC(c1ccccc1)N(C)C | COC(c1c[c]ccc1)N(C)C + [H] | 471 |
| formyl | CN(C)C(C=O)c1ccccc1 | CN(C)C(C=O)c1c[c]ccc1 + [H] | 471 |
| hydroxy | CN(C)C(O)c1ccccc1 | CN(C)C(O)c1c[c]ccc1 + [H] | 471 |

| substituent | molecule | product | bond dissociation enthalpy (kJ/mol) |
| --- | --- | --- | --- |
| H | [SiH3]CCl | [SiH3] + [CH2]Cl | 347 |
| 4-chlorophenyl | ClC[SiH2]c1ccc(Cl)cc1 | [CH2]Cl + [SiH2]c1ccc(Cl)cc1 | 348 |
| 2-furyl | ClC[SiH2]c1ccco1 | [CH2]Cl + [SiH2]c1ccco1 | 348 |
| isopropenyl | C=C(C)[SiH2]CCl | C=C(C)[SiH2] + [CH2]Cl | 349 |
| propynyl | CC#C[SiH2]CCl | CC#C[SiH2] + [CH2]Cl | 350 |
| cyclopropyl | ClC[SiH2]C1CC1 | [CH2]Cl + [SiH2]C1CC1 | 356 |
| methyl | C[SiH2]CCl | C[SiH2] + [CH2]Cl | 358 |
| methoxy | CO[SiH2]CCl | CO[SiH2] + [CH2]Cl | 362 |
| trifluoromethoxy | FC(F)(F)O[SiH2]CCl | FC(F)(F)O[SiH2] + [CH2]Cl | 367 |

## Deprotonation enthalpy

| substituent | molecule | product | deprotonation enthalpy (kJ/mol) |
| --- | --- | --- | --- |
| carbamoyl | COC(=O)COC(=O)C(O)C(N)=O | COC(=O)[CH-]OC(=O)C(O)C(N)=O | 1468 |
| acetamido | COC(=O)COC(=O)C(O)NC(C)=O | COC(=O)[CH-]OC(=O)C(O)NC(C)=O | 1470 |
| nitro | COC(=O)COC(=O)C(O)[N+](=O)[O-] | COC(=O)[CH-]OC(=O)C(O)[N+](=O)[O-] | 1479 |
| cyano | COC(=O)COC(=O)C(O)C#N | COC(=O)[CH-]OC(=O)C(O)C#N | 1481 |
| hydroxy | COC(=O)COC(=O)C(O)O | COC(=O)[CH-]OC(=O)C(O)O | 1481 |
| hydroxymethyl | COC(=O)COC(=O)C(O)CO | COC(=O)[CH-]OC(=O)C(O)CO | 1483 |
| bromo | COC(=O)COC(=O)C(O)Br | COC(=O)[CH-]OC(=O)C(O)Br | 1484 |
| methylsulfonyl | COC(=O)COC(=O)C(O)S(C)(=O)=O | COC(=O)[CH-]OC(=O)C(O)S(C)(=O)=O | 1486 |
| chloro | COC(=O)COC(=O)C(O)Cl | COC(=O)[CH-]OC(=O)C(O)Cl | 1487 |
| trifluoromethyl | COC(=O)COC(=O)C(O)C(F)(F)F | COC(=O)[CH-]OC(=O)C(O)C(F)(F)F | 1489 |
| mercapto | COC(=O)COC(=O)C(O)S | COC(=O)[CH-]OC(=O)C(O)S | 1490 |
| acetoxy | COC(=O)COC(=O)C(O)OC(C)=O | COC(=O)[CH-]OC(=O)C(O)OC(C)=O | 1491 |
| acetyl | COC(=O)COC(=O)C(O)C(C)=O | COC(=O)[CH-]OC(=O)C(O)C(C)=O | 1495 |
| amino | COC(=O)COC(=O)C(N)O | COC(=O)[CH-]OC(=O)C(N)O | 1496 |
| fluoro | COC(=O)COC(=O)C(O)F | COC(=O)[CH-]OC(=O)C(O)F | 1497 |
| carboxy | COC(=O)COC(=O)C(O)C(=O)O | COC(=O)[CH-]OC(=O)C(O)C(=O)O | 1497 |
| aminomethyl | COC(=O)COC(=O)C(O)CN | COC(=O)[CH-]OC(=O)C(O)CN | 1497 |
| methoxycarbonyl | COC(=O)COC(=O)C(O)C(=O)OC | COC(=O)[CH-]OC(=O)C(O)C(=O)OC | 1498 |
| formyl | COC(=O)COC(=O)C(O)C=O | COC(=O)[CH-]OC(=O)C(O)C=O | 1499 |
| methylthio | COC(=O)COC(=O)C(O)SC | COC(=O)[CH-]OC(=O)C(O)SC | 1499 |
| H | COC(=O)COC(=O)CO | COC(=O)[CH-]OC(=O)CO | 1500 |
| ethynyl | C#CC(O)C(=O)OCC(=O)OC | C#CC(O)C(=O)O[CH-]C(=O)OC | 1502 |
| benzyl | COC(=O)COC(=O)C(O)Cc1ccccc1 | COC(=O)[CH-]OC(=O)C(O)Cc1ccccc1 | 1505 |
| methoxy | COC(=O)COC(=O)C(O)OC | COC(=O)[CH-]OC(=O)C(O)OC | 1508 |
| cyclopropyl | COC(=O)COC(=O)C(O)C1CC1 | COC(=O)[CH-]OC(=O)C(O)C1CC1 | 1508 |
| phenyl | COC(=O)COC(=O)C(O)c1ccccc1 | COC(=O)[CH-]OC(=O)C(O)c1ccccc1 | 1508 |
| tert-butyl | COC(=O)COC(=O)C(O)C(C)(C)C | COC(=O)[CH-]OC(=O)C(O)C(C)(C)C | 1509 |
| vinyl | C=CC(O)C(=O)OCC(=O)OC | C=CC(O)C(=O)O[CH-]C(=O)OC | 1510 |
| methyl | COC(=O)COC(=O)C(C)O | COC(=O)[CH-]OC(=O)C(C)O | 1510 |
| dimethylamino | COC(=O)COC(=O)C(O)N(C)C | COC(=O)[CH-]OC(=O)C(O)N(C)C | 1511 |
| isopropyl | COC(=O)COC(=O)C(O)C(C)C | COC(=O)[CH-]OC(=O)C(O)C(C)C | 1514 |
| ethyl | CCC(O)C(=O)OCC(=O)OC | CCC(O)C(=O)O[CH-]C(=O)OC | 1514 |